Enthalpies of isomers, computed (isolated molecules, 298.15 K, machine-learned potential, ±0.3 kcal/mol)

C7H14FN

{"isomer": "NC[C@H]1CCC[C@H](F)C1", "enthalpy_above_the_lowest_of_these_kcal_per_mol": 0.0}
{"isomer": "NC[C@H]1CCCC[C@H]1F", "enthalpy_above_the_lowest_of_these_kcal_per_mol": 0.1}
{"isomer": "CN(C)[C@H]1CCC[C@@H]1F", "enthalpy_above_the_lowest_of_these_kcal_per_mol": 17.5}
{"isomer": "CC(C)(C)[N@]1C[C@H]1CF", "enthalpy_above_the_lowest_of_these_kcal_per_mol": 32.8}

C8H12OS2

{"isomer": "C#CS[C@@H]1C[C@H](OCSC)C1", "enthalpy_above_the_lowest_of_these_kcal_per_mol": 0.0}
{"isomer": "C#CS[C@@H]1C[C@@H](OCSC)C1", "enthalpy_above_the_lowest_of_these_kcal_per_mol": 0.9}